# Tautomeric equilibria, computed (gas phase, 298.15 K, machine-learned potential, ±0.6 kcal/mol)

tautomer A: tautomer B, ΔH (A to B) (kcal/mol), ΔG (A to B) (kcal/mol), B at equilibrium (%)
CC(=O)NCS(=O)(=O)NCC=O: CC(O)=NCS(=O)(=O)NC=CO, 18.9, 18.9, <1
CC(=O)NCS(=O)(=O)NCC=O: CC(O)=NCS(=O)(=O)NCC=O, 15.5, 14.9, <1
CC(=O)NCS(=O)(=O)NCC=O: C=C(O)NCS(=O)(=O)NC=CO, 33.3, 33.7, <1
CC(=O)NCS(=O)(=O)NCC=O: CC(=O)NCS(=O)(=O)NC=CO, 10.7, 9.8, <1
CC(=O)NCS(=O)(=O)NCCc1ccccc1: C=C(O)NCS(=O)(=O)NCCc1ccccc1, 28.2, 28.5, <1
CC(=O)NCS(=O)(=O)NCCc1ccccc1: CC(O)=NCS(=O)(=O)NCCc1ccccc1, 15.0, 15.2, <1
CC(=O)NCS(=O)(=O)NCN(C)C: C=C(O)NCS(=O)(=O)NCN(C)C, 26.4, 27.1, <1
CC(=O)NCS(=O)(=O)NCN(C)C: CC(O)=NCS(=O)(=O)NCN(C)C, 13.4, 13.7, <1